## Computed reaction energies (gas phase, 298.15 K, from a machine-learned potential, ±0.9 kcal/mol)

reaction: type | reaction enthalpy (kcal/mol) | Gibbs energy of reaction (kcal/mol)
- O=[N+]([O-])c1[nH]cc2c1CC(C=CC1CC1)O2 + O = C(=CC1Cc2c[nH]cc2O1)C1CC1 + O[N+](=O)[O-]: reverse of the nitration of the aromatic ring with nitric acid | 32.6 | 30.8
- ClC1(C=CC2Cc3c[nH]cc3O2)CC1 + Cl = C(=CC1Cc2c[nH]cc2O1)C1CC1 + ClCl: reverse of the chlorination of a saturated carbon | 29.0 | 28.0
- O=[N+]([O-])c1cccc(C=Cc2cnsc2)c1CC1CCCCSCC1 + O = C(=Cc1ccccc1CC1CCCCSCC1)c1cnsc1 + O[N+](=O)[O-]: reverse of the nitration of the aromatic ring with nitric acid | 27.3 | 25.7
- O=S1CCCCC(Cc2ccccc2C=Cc2cnsc2)CC1 + O = C(=Cc1ccccc1CC1CCCCSCC1)c1cnsc1 + OO: reverse of the oxidation of the sulfur atom with hydrogen peroxide | 48.7 | 47.6
- C=Cc1cccnc1 + Cc1cccnn1 = C(=Cc1cccnn1)c1cccnc1 + C: reverse of the exchange of groups with methane | -6.9 | -3.9
- Clc1cncc(C=Cc2cccnn2)c1 + Cl = C(=Cc1cccnn1)c1cccnc1 + ClCl: reverse of the chlorination of the aromatic ring | 28.6 | 28.0
- OC(CSCc1nncs1)Cc1cncnn1 = C(=Cc1cncnn1)CSCc1nncs1 + O: reverse of the addition of water to the C=C bond | 9.7 | -1.9
- C=Cc1cncnn1 + CCSCc1nncs1 = C(=Cc1cncnn1)CSCc1nncs1 + C: reverse of the exchange of groups with methane | -7.8 | -3.9
- C=Cc1nc[nH]n1 + Cc1ccc2scnc2c1 = C(=Cc1nc[nH]n1)c1ccc2scnc2c1 + C: reverse of the exchange of groups with methane | -8.0 | -5.1
- Clc1cc2scnc2cc1C=Cc1nc[nH]n1 + Cl = C(=Cc1nc[nH]n1)c1ccc2scnc2c1 + ClCl: reverse of the chlorination of the aromatic ring | 27.5 | 26.9
- ClC(Cc1cnn[nH]1)c1ncc[nH]1 = C(=Cc1ncc[nH]1)c1cnn[nH]1 + Cl: reverse of the addition of hydrogen chloride to the C=C bond | 7.2 | -3.3
- Clc1cnc(C=Cc2cnn[nH]2)[nH]1 + Cl = C(=Cc1ncc[nH]1)c1cnn[nH]1 + ClCl: reverse of the chlorination of the aromatic ring | 19.3 | 20.0
- ClC(Sc1ccccc1)n1ncnc1C=Cc1ncsn1 + Cl = C(=Cc1ncnn1CSc1ccccc1)c1ncsn1 + ClCl: reverse of the chlorination of a saturated carbon | 23.6 | 23.4
- BrC(Cc1ncsn1)c1ncnn1CSc1ccccc1 = C(=Cc1ncnn1CSc1ccccc1)c1ncsn1 + Br: reverse of the addition of hydrogen bromide to the C=C bond | 10.0 | -0.8
- O=S1CN(C=NC2CC2)CC2CCCCC21 + O = C(=NC1CC1)N1CSC2CCCCC2C1 + OO: reverse of the oxidation of the sulfur atom with hydrogen peroxide | 49.4 | 48.2
- CCCN=CN1CSC2CCCCC2C1 = C(=NC1CC1)N1CSC2CCCCC2C1 + [H][H]: reverse of the opening of the three-membered ring with hydrogen | 35.6 | 27.9